Computed reaction energies (isolated molecules, 298.15 K, ±0.03 eV)

reaction: type; ΔH (eV); Gibbs energy of reaction (eV)
CC(=O)C(N)CCN + O (water) -> CC(O)(O)C(N)CCN: hydration of the carbonyl group; -0.334; 0.191
CC(=O)C(N)CCN + NO (hydroxylamine) -> CC(=NO)C(N)CCN + O (water): oxime formation; -0.492; -0.415
CC(=O)C(N)CCN + C#N (hydrogen cyanide) -> CC(O)(C#N)C(N)CCN: addition of hydrogen cyanide to the carbonyl group; -0.541; -0.030
CC(=O)C(N)CCN + C (methane) -> CC(C)=O (acetone) + NCCCN: exchange of groups with methane; 0.221; 0.125